**Isomers (computed, gas phase, 298.15 K)**

C16H27N3OS (±1.3 kJ/mol):

isomer                                               relative enthalpy (kJ/mol)
C=C[C@@]1(NC(=O)N[C@H]2CCCNC2)C[C@@H]2CCC[C@@H]2CS1  7.9
C=C[C@@]1(NC(=O)N[C@@H]2CCCNC2)C[C@H]2CCC[C@H]2CS1   6.8
C=C[C@@]1(NC(=O)N[C@H]2CCCNC2)C[C@@H]2CCC[C@H]2CS1   1.3
C=C[C@@]1(NC(=O)N[C@@H]2CCCNC2)C[C@@H]2CCC[C@H]2CS1  0.0

C14H23F3N5OP (±1.4 kJ/mol):

isomer                                                       relative enthalpy (kJ/mol)
CN(CP(C)C)[C@@H]1CCN[C@@H](C(F)(F)F)[C@H]1C(=O)Nc1cn[nH]c1   24.3
CN(CP(C)C)[C@@H]1CCN[C@H](C(F)(F)F)[C@@H]1C(=O)Nc1cn[nH]c1   10.6
CN(CP(C)C)[C@@H]1CCN[C@@H](C(F)(F)F)[C@@H]1C(=O)Nc1cn[nH]c1  6.8
CN(CP(C)C)[C@@H]1CCN[C@H](C(F)(F)F)[C@H]1C(=O)Nc1cn[nH]c1    0.0

C5H4F6O2 (±1 kJ/mol):

isomer                    relative enthalpy (kJ/mol)
FC(F)(F)O/C=C/COC(F)(F)F  0.1
FC(F)(F)O/C=C\COC(F)(F)F  0.0

C11H12ClFO2 (±3 kJ/mol):

isomer                          relative enthalpy (kJ/mol)
O=C(CCCl)C[C@@H](O)c1ccc(F)cc1  50.7
C[C@@H](Cc1ccc(Cl)cc1)OC(=O)CF  24.5
C[C@@H](Cc1ccc(F)cc1)OC(=O)CCl  19.1
CC(=O)O[C@@H](CCF)c1ccc(Cl)cc1  9.7
CC(=O)OCC[C@@H](Cl)c1ccc(F)cc1  6.7
C[C@@H](CCl)OC(=O)Cc1ccc(F)cc1  6.5
CC(=O)O[C@@H](CCl)Cc1ccc(F)cc1  0.0